# Computed tautomeric equilibria (gas phase, 298.15 K, ±0.02 eV)

tautomer A: tautomer B; ΔH (A to B) (eV); ΔG (A to B) (eV); B at equilibrium (%)
- CCN1CCC([N+](=O)[O-])CC1=O: CCN1CCC(=[N+]([O-])O)C=C1O; 1.136; 1.127; <1
- CCN1CCC([N+](=O)[O-])CC1=O: CCN1CCC([N+](=O)[O-])C=C1O; 0.937; 0.916; <1
- CCN1CCC([N+](=O)[O-])CC1=O: CCN1CCC(=[N+]([O-])O)CC1=O; 0.488; 0.463; <1